Bonds broken and formed, computed (isolated molecules, 298.15 K, bond dissociation enthalpies in kcal/mol, ±0.5 kcal/mol):

CC=CC(C=O)C(C)=O + CCl → CC(C)=O + CC=CC(Cl)C=O; broken C-C in CC=CC(C=O)C(C)=O 60.5, C-Cl in CCl 83.6; formed C-C in CC(C)=O 84.2, C-Cl in CC=CC(Cl)C=O 61.8; ΔH 144.1 - 146.0 = -1.9 kcal/mol